Distorted molecules: calculated positions (bohr), displacements from the relaxed shape (bohr), forces (hartree/bohr, ±0.00018) and work on the way back, half of force times distance (hartree); atoms in the order of the SMILES, hydrogens last

CN(C)[C@@H](O)COP(=O)(O)O

C1: at (0.014, 0.227, 3.827); moved by (0.000, 0.000, 0.000); force (0.0007, 0.0003, -0.0030); work (0.0000)
N2: at (-0.015, -1.296, 1.517); moved by (0.000, 0.000, 0.000); force (-0.0226, -0.0011, 0.0019); work (0.0000)
C3: at (0.114, -3.981, 2.173); moved by (0.000, 0.000, 0.000); force (0.0016, 0.0009, -0.0020); work (0.0000)
C4: at (1.952, -0.589, -0.241); moved by (-0.177, 0.036, -0.103); force (0.0870, -0.0176, 0.0580); work (0.0110)
O5: at (2.182, -2.183, -2.258); moved by (0.000, 0.000, 0.000); force (-0.0169, 0.0018, -0.0178); work (0.0000)
C6: at (2.118, 2.197, -0.808); moved by (0.000, 0.000, 0.000); force (-0.0135, 0.0051, -0.0089); work (0.0000)
O7: at (-0.333, 3.282, -1.194); moved by (0.000, 0.000, 0.000); force (-0.0046, 0.0085, -0.0030); work (0.0000)
P8: at (-2.278, 1.960, -3.063); moved by (0.000, 0.000, 0.000); force (-0.0008, 0.0027, 0.0003); work (0.0000)
O9: at (-0.989, 0.769, -5.211); moved by (0.000, 0.000, 0.000); force (0.0006, -0.0006, 0.0004); work (0.0000)
O10: at (-3.904, 0.238, -1.334); moved by (0.000, 0.000, 0.000); force (0.0008, 0.0001, -0.0006); work (0.0000)
O11: at (-4.169, 4.128, -3.783); moved by (0.000, 0.000, 0.000); force (-0.0004, -0.0002, -0.0003); work (0.0000)
H12: at (-0.331, 2.201, 3.386); moved by (0.000, 0.000, 0.000); force (-0.0002, 0.0003, 0.0001); work (0.0000)
H13: at (-1.485, -0.431, 5.070); moved by (0.000, 0.000, 0.000); force (0.0000, -0.0002, -0.0006); work (0.0000)
H14: at (1.818, 0.046, 4.831); moved by (0.000, 0.000, 0.000); force (0.0010, -0.0002, -0.0008); work (0.0000)
H15: at (-1.524, -4.463, 3.317); moved by (0.000, 0.000, 0.000); force (0.0000, 0.0004, -0.0002); work (0.0000)
H16: at (0.112, -5.107, 0.461); moved by (0.000, 0.000, 0.000); force (0.0000, -0.0001, 0.0002); work (0.0000)
H17: at (1.832, -4.405, 3.255); moved by (0.000, 0.000, 0.000); force (0.0003, 0.0008, -0.0006); work (0.0000)
H18: at (3.899, -0.990, 0.886); moved by (0.000, 0.000, 0.000); force (-0.0325, 0.0102, -0.0181); work (0.0000)
H19: at (1.132, -1.448, -3.583); moved by (0.000, 0.000, 0.000); force (0.0004, -0.0064, -0.0075); work (0.0000)
H20: at (2.945, 3.292, 0.719); moved by (0.000, 0.000, 0.000); force (-0.0004, -0.0039, 0.0012); work (0.0000)
H21: at (3.255, 2.435, -2.505); moved by (0.000, 0.000, 0.000); force (0.0010, -0.0004, -0.0001); work (0.0000)
H22: at (-2.683, -0.589, -0.112); moved by (0.000, 0.000, 0.000); force (-0.0015, -0.0004, 0.0013); work (0.0000)
H23: at (-3.840, 4.747, -5.458); moved by (0.000, 0.000, 0.000); force (0.0000, 0.0000, 0.0002); work (0.0000)

Sum of the work: 0.0110 hartree. Energy above the relaxed shape: 0.0117 hartree

C[Si](C)(C)BCO

C1: at (-1.688, -1.821, 4.185); moved by (0.176, -0.195, 0.153); force (-0.2249, 0.0733, -0.2188); work (0.0437)
Si2: at (-0.417, -0.045, 1.157); moved by (0.254, -0.036, 0.044); force (-0.0629, -0.0147, -0.0277); work (0.0083)
C3: at (-3.429, 1.309, -1.027); moved by (0.001, 0.206, -0.215); force (-0.0637, -0.1718, 0.1450); work (0.0333)
C4: at (1.331, 2.862, 1.938); moved by (0.041, 0.072, -0.115); force (0.0234, -0.0390, -0.0024); work (0.0008)
B5: at (1.276, -2.464, -1.343); moved by (-0.185, -0.110, -0.325); force (0.0073, -0.0181, 0.0930); work (0.0148)
C6: at (2.776, -1.499, -3.383); moved by (0.087, 0.007, 0.168); force (0.0129, 0.0452, -0.0815); work (0.0061)
O7: at (2.200, 1.229, -4.085); moved by (0.017, 0.162, 0.101); force (0.0018, -0.0394, 0.0364); work (0.0013)
H8: at (-0.423, -2.390, 5.044); moved by (-0.119, -0.098, -0.162); force (0.2145, -0.1088, 0.1601); work (0.0204)
H9: at (-3.283, -3.230, 3.572); moved by (-0.254, 0.028, 0.014); force (0.0417, 0.0134, 0.0071); work (0.0051)
H10: at (-2.858, -0.536, 5.032); moved by (0.147, -0.195, -0.140); force (-0.0193, 0.0397, 0.0350); work (0.0077)
H11: at (-2.495, 2.101, -2.282); moved by (0.270, 0.010, 0.211); force (0.0717, 0.0749, -0.1298); work (0.0036)
H12: at (-4.458, 2.339, 0.302); moved by (0.141, -0.058, 0.010); force (-0.0187, 0.0262, 0.0120); work (0.0020)
H13: at (-4.652, -0.662, -1.374); moved by (-0.024, -0.199, 0.041); force (0.0332, 0.0578, -0.0053); work (0.0063)
H14: at (0.372, 3.884, 3.310); moved by (0.198, -0.214, 0.116); force (-0.0229, 0.0317, 0.0131); work (0.0049)
H15: at (2.952, 2.261, 2.949); moved by (0.016, 0.024, -0.215); force (0.0224, -0.0120, 0.0179); work (0.0019)
H16: at (2.248, 3.726, 0.385); moved by (0.297, -0.056, 0.012); force (-0.0084, 0.0205, -0.0190); work (0.0019)
H17: at (2.088, -4.503, -0.563); moved by (0.208, 0.003, -0.099); force (-0.0170, 0.0036, -0.0111); work (0.0012)
H18: at (4.853, -1.781, -3.327); moved by (0.120, 0.080, 0.098); force (-0.0124, -0.0009, 0.0034); work (0.0006)
H19: at (2.054, -2.624, -5.050); moved by (0.047, 0.170, -0.015); force (0.0094, 0.0030, 0.0080); work (-0.0004)
H20: at (2.927, 1.221, -5.679); moved by (-0.062, -0.223, 0.084); force (0.0120, 0.0154, -0.0355); work (0.0036)

Sum of the work: 0.1672 hartree. Energy above the relaxed shape: 0.1600 hartree